## Heats of reaction, computed (isolated molecules, 298.15 K, from a machine-learned potential, ±0.7 kcal/mol)

| reaction | heat of reaction (kcal/mol) | ΔG (kcal/mol) |
| --- | --- | --- |
| CS(=O)(=O)c1ccncn1 + ClCl = CS(=O)(=O)c1ncncc1Cl + Cl | -23.9 | -23.1 |